Vibrations (calculated, gas phase, harmonic)

CCOc1cccnc1SC, C8H11NOS

Vibrational wavenumbers, cm⁻¹: 58, 85, 111, 114, 147, 182, 215, 251, 286, 293, 333, 448, 462, 504, 568, 606, 713, 750, 751, 796, 832, 839, 918, 943, 972, 982, 989, 1078, 1085, 1124, 1152, 1159, 1189, 1235, 1298, 1311, 1337, 1359, 1403, 1429, 1460, 1464, 1477, 1484, 1494, 1510, 1530, 1610, 1628, 3016, 3054, 3060, 3060, 3136, 3143, 3157, 3163, 3186, 3207, 3222
Zero-point energy: 112.0 kcal/mol
Entropy at 298.15 K (vibrations below 60 cm^-1 counted as 60): 441.4 J/(mol K)
Rotational constants (GHz): 1.248, 0.793, 0.489

CCOc1ccnc(C(C)C)c1OC, C11H17NO2

Vibrational wavenumbers, cm⁻¹: 28, 49, 74, 97, 109, 123, 158, 164, 213, 229, 232, 259, 261, 272, 293, 325, 354, 424, 436, 525, 556, 599, 631, 669, 724, 805, 821, 836, 846, 859, 921, 936, 970, 979, 1005, 1045, 1078, 1105, 1136, 1140, 1150, 1180, 1189, 1205, 1208, 1256, 1273, 1303, 1311, 1333, 1361, 1373, 1396, 1404, 1413, 1434, 1463, 1480, 1491, 1494, 1499, 1500, 1506, 1509, 1513, 1519, 1524, 1534, 1618, 1631, 3022, 3022, 3031, 3036, 3054, 3068, 3082, 3098, 3105, 3112, 3120, 3127, 3136, 3142, 3150, 3167, 3226
Zero-point energy: 167.3 kcal/mol
Entropy at 298.15 K (vibrations below 60 cm^-1 counted as 60): 513.4 J/(mol K)
Rotational constants (GHz): 1.274, 0.428, 0.353

CCOc1ccnc([C@@H](C)OCC)n1, C10H16N2O2

Vibrational wavenumbers, cm⁻¹: 14, 53, 68, 77, 87, 144, 151, 187, 208, 214, 240, 252, 290, 304, 348, 383, 438, 489, 503, 522, 605, 662, 717, 736, 808, 818, 824, 851, 871, 900, 948, 988, 1001, 1006, 1062, 1082, 1097, 1109, 1125, 1129, 1169, 1187, 1196, 1202, 1245, 1269, 1311, 1329, 1350, 1363, 1384, 1400, 1405, 1407, 1424, 1436, 1445, 1485, 1492, 1492, 1494, 1506, 1508, 1509, 1521, 1530, 1616, 1631, 2989, 3022, 3026, 3048, 3049, 3050, 3084, 3126, 3129, 3133, 3134, 3135, 3139, 3153, 3183, 3230
Zero-point energy: 160.5 kcal/mol
Entropy at 298.15 K (vibrations below 60 cm^-1 counted as 60): 507.6 J/(mol K)
Rotational constants (GHz): 0.830, 0.490, 0.416